Computed bond lengths and angles (isolated molecules, atoms numbered as in the SMILES, hydrogens last)

**C1CCC[C@@H]2C[C@H]3CNC[C@@]3(CN[C@H]3CCOS3)CCC[C@@H]2CC1**

| bond | length (Å) |
| --- | --- |
| C1-C2 | 1.530 |
| C2-C3 | 1.536 |
| C3-C4 | 1.534 |
| C4-C5 | 1.532 |
| C5-C6 | 1.542 |
| C6-C7 | 1.540 |
| C7-C8 | 1.533 |
| C8-N9 | 1.471 |
| N9-C10 | 1.468 |
| C10-C11 | 1.540 |
| C11-C12 | 1.537 |
| C12-N13 | 1.457 |
| N13-C14 | 1.441 |
| C14-C15 | 1.543 |
| C15-C16 | 1.531 |
| C16-O17 | 1.430 |
| O17-S18 | 1.669 |
| C11-C19 | 1.529 |
| C19-C20 | 1.525 |
| C20-C21 | 1.528 |
| C21-C22 | 1.542 |
| C22-C23 | 1.537 |
| C23-C24 | 1.535 |
| C24-C1 | 1.530 |
| C22-C5 | 1.539 |
| C11-C7 | 1.551 |
| S18-C14 | 1.843 |
| C1-H25 | 1.093 |
| C1-H26 | 1.095 |
| C2-H27 | 1.091 |
| C2-H28 | 1.094 |
| C3-H29 | 1.092 |
| C3-H30 | 1.090 |
| C4-H31 | 1.095 |
| C4-H32 | 1.093 |
| C5-H33 | 1.093 |
| C6-H34 | 1.093 |
| C6-H35 | 1.092 |
| C7-H36 | 1.088 |
| C8-H37 | 1.091 |
| C8-H38 | 1.095 |
| N9-H39 | 1.008 |
| C10-H40 | 1.093 |
| C10-H41 | 1.092 |
| C12-H42 | 1.100 |
| C12-H43 | 1.095 |
| N13-H44 | 1.014 |
| C14-H45 | 1.089 |
| C15-H46 | 1.088 |
| C15-H47 | 1.089 |
| C16-H48 | 1.088 |
| C16-H49 | 1.092 |
| C19-H50 | 1.095 |
| C19-H51 | 1.092 |
| C20-H52 | 1.090 |
| C20-H53 | 1.094 |
| C21-H54 | 1.090 |
| C21-H55 | 1.093 |
| C22-H56 | 1.097 |
| C23-H57 | 1.093 |
| C23-H58 | 1.091 |
| C24-H59 | 1.092 |
| C24-H60 | 1.094 |

| angle | value (degrees) |
| --- | --- |
| C2-C1-C24 | 118.3 |
| C1-C2-C3 | 115.3 |
| C2-C3-C4 | 115.4 |
| C3-C4-C5 | 117.6 |
| C4-C5-C6 | 110.0 |
| C4-C5-C22 | 116.1 |
| C6-C5-C22 | 113.9 |
| C5-C6-C7 | 117.4 |
| C6-C7-C8 | 112.0 |
| C6-C7-C11 | 114.2 |
| C8-C7-C11 | 101.4 |
| C7-C8-N9 | 104.9 |
| C8-N9-C10 | 108.1 |
| N9-C10-C11 | 107.0 |

**C1CCC[C@@H]2CCC[C@H]2CC1**

| bond | length (Å) |
| --- | --- |
| C1-C2 | 1.530 |
| C2-C3 | 1.530 |
| C3-C4 | 1.536 |
| C4-C5 | 1.532 |
| C5-C6 | 1.533 |
| C6-C7 | 1.542 |
| C7-C8 | 1.542 |
| C8-C9 | 1.531 |
| C9-C10 | 1.519 |
| C10-C11 | 1.529 |
| C11-C1 | 1.537 |
| C9-C5 | 1.531 |
| C1-H12 | 1.092 |
| C1-H13 | 1.094 |
| C2-H14 | 1.093 |
| C2-H15 | 1.095 |
| C3-H16 | 1.093 |
| C3-H17 | 1.092 |
| C4-H18 | 1.091 |
| C4-H19 | 1.093 |
| C5-H20 | 1.097 |
| C6-H21 | 1.090 |
| C6-H22 | 1.093 |
| C7-H23 | 1.089 |
| C7-H24 | 1.089 |
| C8-H25 | 1.090 |
| C8-H26 | 1.093 |
| C9-H27 | 1.095 |
| C10-H28 | 1.095 |
| C10-H29 | 1.095 |
| C11-H30 | 1.091 |
| C11-H31 | 1.091 |

| angle | value (degrees) |
| --- | --- |
| C2-C1-C11 | 115.5 |
| C1-C2-C3 | 118.4 |
| C2-C3-C4 | 115.3 |
| C3-C4-C5 | 115.8 |
| C4-C5-C6 | 112.3 |
| C4-C5-C9 | 118.2 |
| C6-C5-C9 | 102.1 |
| C5-C6-C7 | 105.8 |
| C6-C7-C8 | 105.2 |
| C7-C8-C9 | 105.4 |
| C8-C9-C10 | 112.7 |
| C8-C9-C5 | 102.4 |
| C10-C9-C5 | 117.1 |
| C9-C10-C11 | 116.0 |

**C1CCC[C@@H]2CCCCC[C@H]2CC1**

| bond | length (Å) |
| --- | --- |
| C1-C2 | 1.534 |
| C2-C3 | 1.529 |
| C3-C4 | 1.527 |
| C4-C5 | 1.534 |
| C5-C6 | 1.538 |
| C6-C7 | 1.529 |
| C7-C8 | 1.529 |
| C8-C9 | 1.528 |
| C9-C10 | 1.528 |
| C10-C11 | 1.533 |
| C11-C12 | 1.543 |
| C12-C13 | 1.529 |
| C13-C1 | 1.529 |
| C11-C5 | 1.544 |
| C1-H14 | 1.094 |
| C1-H15 | 1.092 |
| C2-H16 | 1.091 |
| C2-H17 | 1.092 |
| C3-H18 | 1.092 |
| C3-H19 | 1.094 |
| C4-H20 | 1.094 |
| C4-H21 | 1.091 |
| C5-H22 | 1.098 |
| C6-H23 | 1.093 |
| C6-H24 | 1.093 |
| C7-H25 | 1.093 |
| C7-H26 | 1.093 |
| C8-H27 | 1.091 |
| C8-H28 | 1.093 |
| C9-H29 | 1.094 |
| C9-H30 | 1.092 |
| C10-H31 | 1.096 |
| C10-H32 | 1.094 |
| C11-H33 | 1.094 |
| C12-H34 | 1.093 |
| C12-H35 | 1.093 |
| C13-H36 | 1.093 |
| C13-H37 | 1.095 |

| angle | value (degrees) |
| --- | --- |
| C2-C1-C13 | 115.6 |
| C1-C2-C3 | 114.6 |
| C2-C3-C4 | 116.9 |
| C3-C4-C5 | 117.7 |
| C4-C5-C6 | 110.1 |
| C4-C5-C11 | 115.0 |
| C6-C5-C11 | 111.2 |
| C5-C6-C7 | 115.8 |
| C6-C7-C8 | 115.4 |
| C7-C8-C9 | 114.7 |
| C8-C9-C10 | 113.7 |
| C9-C10-C11 | 118.2 |
| C10-C11-C12 | 108.2 |
| C10-C11-C5 | 112.4 |

**C1CCC[C@H]2CCCCC[C@H]2CC1**

| bond | length (Å) |
| --- | --- |
| C1-C2 | 1.532 |
| C2-C3 | 1.538 |
| C3-C4 | 1.533 |
| C4-C5 | 1.533 |
| C5-C6 | 1.537 |
| C6-C7 | 1.529 |
| C7-C8 | 1.526 |
| C8-C9 | 1.529 |
| C9-C10 | 1.530 |
| C10-C11 | 1.534 |
| C11-C12 | 1.540 |
| C12-C13 | 1.527 |
| C13-C1 | 1.529 |
| C11-C5 | 1.540 |
| C1-H14 | 1.092 |
| C1-H15 | 1.093 |
| C2-H16 | 1.092 |
| C2-H17 | 1.095 |
| C3-H18 | 1.095 |
| C3-H19 | 1.092 |
| C4-H20 | 1.094 |
| C4-H21 | 1.093 |
| C5-H22 | 1.096 |
| C6-H23 | 1.093 |
| C6-H24 | 1.095 |
| C7-H25 | 1.092 |
| C7-H26 | 1.095 |
| C8-H27 | 1.094 |
| C8-H28 | 1.092 |
| C9-H29 | 1.094 |
| C9-H30 | 1.091 |
| C10-H31 | 1.093 |
| C10-H32 | 1.094 |
| C11-H33 | 1.093 |
| C12-H34 | 1.092 |
| C12-H35 | 1.090 |
| C13-H36 | 1.093 |
| C13-H37 | 1.094 |

| angle | value (degrees) |
| --- | --- |
| C2-C1-C13 | 115.9 |
| C1-C2-C3 | 117.1 |
| C2-C3-C4 | 118.4 |
| C3-C4-C5 | 117.5 |
| C4-C5-C6 | 109.9 |
| C4-C5-C11 | 114.1 |
| C6-C5-C11 | 113.5 |
| C5-C6-C7 | 113.1 |
| C6-C7-C8 | 115.8 |
| C7-C8-C9 | 115.8 |
| C8-C9-C10 | 112.5 |
| C9-C10-C11 | 116.5 |
| C10-C11-C12 | 109.7 |
| C10-C11-C5 | 113.3 |

**C1CCC[C@@H]2CCNCC[C@H]2CC1**

| bond | length (Å) |
| --- | --- |
| C1-C2 | 1.538 |
| C2-C3 | 1.532 |
| C3-C4 | 1.530 |
| C4-C5 | 1.532 |
| C5-C6 | 1.529 |
| C6-C7 | 1.525 |
| C7-N8 | 1.457 |
| N8-C9 | 1.456 |
| C9-C10 | 1.525 |
| C10-C11 | 1.537 |
| C11-C12 | 1.532 |
| C12-C13 | 1.531 |
| C13-C1 | 1.532 |
| C11-C5 | 1.547 |
| C1-H14 | 1.092 |
| C1-H15 | 1.095 |
| C2-H16 | 1.095 |
| C2-H17 | 1.092 |
| C3-H18 | 1.093 |
| C3-H19 | 1.092 |
| C4-H20 | 1.095 |
| C4-H21 | 1.094 |
| C5-H22 | 1.093 |
| C6-H23 | 1.093 |
| C6-H24 | 1.093 |
| C7-H25 | 1.102 |
| C7-H26 | 1.090 |
| N8-H27 | 1.011 |
| C9-H28 | 1.099 |
| C9-H29 | 1.091 |
| C10-H30 | 1.093 |
| C10-H31 | 1.094 |
| C11-H32 | 1.092 |
| C12-H33 | 1.095 |
| C12-H34 | 1.092 |
| C13-H35 | 1.093 |
| C13-H36 | 1.092 |

| angle | value (degrees) |
| --- | --- |
| C2-C1-C13 | 117.2 |
| C1-C2-C3 | 117.2 |
| C2-C3-C4 | 116.8 |
| C3-C4-C5 | 117.4 |
| C4-C5-C6 | 108.0 |
| C4-C5-C11 | 111.6 |
| C6-C5-C11 | 116.4 |
| C5-C6-C7 | 116.2 |
| C6-C7-N8 | 111.9 |
| C7-N8-C9 | 114.2 |
| N8-C9-C10 | 112.9 |
| C9-C10-C11 | 118.1 |
| C10-C11-C12 | 111.1 |
| C10-C11-C5 | 116.4 |

**C1CCC[C@@H]2CNC[C@H]2CC1**

| bond | length (Å) |
| --- | --- |
| C1-C2 | 1.535 |
| C2-C3 | 1.537 |
| C3-C4 | 1.531 |
| C4-C5 | 1.527 |
| C5-C6 | 1.542 |
| C6-N7 | 1.462 |
| N7-C8 | 1.457 |
| C8-C9 | 1.527 |
| C9-C10 | 1.524 |
| C10-C11 | 1.525 |
| C11-C1 | 1.526 |
| C9-C5 | 1.551 |
| C1-H12 | 1.093 |
| C1-H13 | 1.094 |
| C2-H14 | 1.090 |
| C2-H15 | 1.092 |
| C3-H16 | 1.094 |
| C3-H17 | 1.092 |
| C4-H18 | 1.094 |
| C4-H19 | 1.095 |
| C5-H20 | 1.093 |
| C6-H21 | 1.098 |
| C6-H22 | 1.090 |
| N7-H23 | 1.011 |
| C8-H24 | 1.089 |
| C8-H25 | 1.102 |
| C9-H26 | 1.089 |
| C10-H27 | 1.095 |
| C10-H28 | 1.094 |
| C11-H29 | 1.092 |
| C11-H30 | 1.093 |

| angle | value (degrees) |
| --- | --- |
| C2-C1-C11 | 117.7 |
| C1-C2-C3 | 115.6 |
| C2-C3-C4 | 116.2 |
| C3-C4-C5 | 117.5 |
| C4-C5-C6 | 111.5 |
| C4-C5-C9 | 113.7 |
| C6-C5-C9 | 104.0 |
| C5-C6-N7 | 103.9 |
| C6-N7-C8 | 103.8 |
| N7-C8-C9 | 102.1 |
| C8-C9-C10 | 113.5 |
| C8-C9-C5 | 103.7 |
| C10-C9-C5 | 115.1 |
| C9-C10-C11 | 115.6 |